Conformers, computed (gas phase, atoms numbered as in the SMILES, hydrogens last, ±0.4 kJ/mol)

COc1ccc(CC(=O)/C=C(/O)CC(C)=O)cc1

conformer: shape, relative energy (kJ/mol)
1: C1-O2-C3-C4 -180°; C5-C6-C7-C8 67°; C6-C7-C8-O9 -104°; C7-C8-C10-C11 -174°; C10-C11-O12-H27 -167°; hydrogen bond O12-H···O16 1.74 Å, 0.00
2: C1-O2-C3-C4 1°; C5-C6-C7-C8 -111°; C6-C7-C8-O9 -105°; C7-C8-C10-C11 -174°; C10-C11-O12-H27 -168°; hydrogen bond O12-H···O16 1.73 Å, 0.00
3: C1-O2-C3-C4 0°; C5-C6-C7-C8 -112°; C6-C7-C8-O9 -109°; C7-C8-C10-C11 180°; C10-C11-O12-H27 -164°; hydrogen bond O12-H···O16 1.84 Å, 0.46
4: C1-O2-C3-C4 -2°; C5-C6-C7-C8 63°; C6-C7-C8-O9 -113°; C7-C8-C10-C11 -178°; C10-C11-O12-H27 -175°; hydrogen bond O12-H···O16 1.71 Å, 1.28
5: C1-O2-C3-C4 -1°; C5-C6-C7-C8 103°; C6-C7-C8-O9 1°; C7-C8-C10-C11 -178°; C10-C11-O12-H27 -166°; hydrogen bond O12-H···O16 1.75 Å, 4.57

COc1ccc(CC(=O)/C=C(\O)CC(C)=O)cc1

1: C1-O2-C3-C4 179°; C5-C6-C7-C8 -112°; C6-C7-C8-O9 -118°; C7-C8-C10-C11 -176°; C10-C11-O12-H27 -1°; hydrogen bond O12-H···O9 1.66 Å, 0.00
2: C1-O2-C3-C4 0°; C5-C6-C7-C8 -114°; C6-C7-C8-O9 -130°; C7-C8-C10-C11 -179°; C10-C11-O12-H27 0°; hydrogen bond O12-H···O9 1.66 Å, 0.14
3: C1-O2-C3-C4 0°; C5-C6-C7-C8 -113°; C6-C7-C8-O9 -124°; C7-C8-C10-C11 179°; C10-C11-O12-H27 0°; hydrogen bond O12-H···O9 1.65 Å, 0.21
4: C1-O2-C3-C4 178°; C5-C6-C7-C8 -110°; C6-C7-C8-O9 -111°; C7-C8-C10-C11 -176°; C10-C11-O12-H27 0°; hydrogen bond O12-H···O9 1.64 Å, 0.33
5: C1-O2-C3-C4 180°; C5-C6-C7-C8 69°; C6-C7-C8-O9 -107°; C7-C8-C10-C11 -175°; C10-C11-O12-H27 -1°; hydrogen bond O12-H···O9 1.65 Å, 1.09

O=C(Cl)C(=O)C1CCC1

1: O1-C2-C4-O5 -178°; C2-C4-C6-C7 176°, 0.00
2: O1-C2-C4-O5 178°; C2-C4-C6-C7 -81°, 1.48
3: O1-C2-C4-O5 -115°; C2-C4-C6-C7 40°, 9.54

O=C(Nc1ncoc1CO)[C@H]1CCC[C@H]2CSCN[C@H]21

1: O1-C2-N3-C4 7°; C2-N3-C4-N5 -146°; O7-C8-C9-O10 -123°; C8-C9-O10-H25 -74°; O1-C2-C11-C12 178°; C2 on C11 equatorial; C16 on C15 equatorial; N19 on C20 axial; C14 on C15 axial; C11 on C20 equatorial; hydrogen bond O10-H···N19 2.05 Å, 0.00
2: O1-C2-N3-C4 -4°; C2-N3-C4-N5 -142°; O7-C8-C9-O10 87°; C8-C9-O10-H25 66°; O1-C2-C11-C12 172°; C2 on C11 equatorial; C16 on C15 equatorial; N19 on C20 axial; C14 on C15 axial; C11 on C20 equatorial; hydrogen bond O10-H···O1 1.96 Å, 0.15
3: O1-C2-N3-C4 -14°; C2-N3-C4-N5 -144°; O7-C8-C9-O10 -67°; C8-C9-O10-H25 62°; O1-C2-C11-C12 -10°; C2 on C11 equatorial; C16 on C15 equatorial; N19 on C20 axial; C14 on C15 axial; C11 on C20 equatorial, 19.40
4: O1-C2-N3-C4 3°; C2-N3-C4-N5 144°; O7-C8-C9-O10 -89°; C8-C9-O10-H25 -65°; O1-C2-C11-C12 16°; hydrogen bond N3-H···N19 1.90 Å; hydrogen bond O10-H···O1 1.96 Å, 24.74
5: O1-C2-N3-C4 9°; C2-N3-C4-N5 143°; O7-C8-C9-O10 -89°; C8-C9-O10-H25 -67°; O1-C2-C11-C12 174°; hydrogen bond O10-H···O1 1.97 Å, 24.90

CC[C@H]1CCC[C@@H](NC(C)=O)CC[C@H]1Oc1nnno1

1: C1-C2-C3-C4 180°; C6-C7-N8-C9 -74°; C7-N8-C9-C10 179°; C13-C14-O15-C16 -84°; C14-O15-C16-N17 -2°, 0.00
2: C1-C2-C3-C4 179°; C6-C7-N8-C9 -78°; C7-N8-C9-C10 -179°; C13-C14-O15-C16 -82°; C14-O15-C16-N17 -2°, 2.97
3: C1-C2-C3-C4 72°; C6-C7-N8-C9 -142°; C7-N8-C9-C10 -177°; C13-C14-O15-C16 -82°; C14-O15-C16-N17 -2°, 3.94
4: C1-C2-C3-C4 71°; C6-C7-N8-C9 -149°; C7-N8-C9-C10 -176°; C13-C14-O15-C16 -81°; C14-O15-C16-N17 -2°, 4.97
5: C1-C2-C3-C4 180°; C6-C7-N8-C9 -158°; C7-N8-C9-C10 -178°; C13-C14-O15-C16 -83°; C14-O15-C16-N17 -2°, 8.49

CC[C@H]1CCC[C@@H](NC(C)=O)CC[C@@H]1Oc1nnno1

1: C1-C2-C3-C4 74°; C6-C7-N8-C9 -79°; C7-N8-C9-C10 177°; C13-C14-O15-C16 80°; C14-O15-C16-N17 1°, 0.00
2: C1-C2-C3-C4 -62°; C6-C7-N8-C9 -87°; C7-N8-C9-C10 178°; C13-C14-O15-C16 81°; C14-O15-C16-N17 1°, 3.79
3: C1-C2-C3-C4 -178°; C6-C7-N8-C9 -156°; C7-N8-C9-C10 179°; C13-C14-O15-C16 86°; C14-O15-C16-N17 2°, 4.58
4: C1-C2-C3-C4 67°; C6-C7-N8-C9 -159°; C7-N8-C9-C10 -177°; C13-C14-O15-C16 78°; C14-O15-C16-N17 -178°, 6.84
5: C1-C2-C3-C4 -64°; C6-C7-N8-C9 -78°; C7-N8-C9-C10 174°; C13-C14-O15-C16 -64°; C14-O15-C16-N17 3°, 9.26